# Enthalpies of homolysis of FC(F)(F)c1ccc(Br)o1 (computed, isolated molecules, 298.15 K, ±2 kJ/mol)

bond	radicals formed	enthalpy of homolysis (kJ/mol)
C-Br	FC(F)(F)c1cc[c]o1 + bromine atom ([Br])	359
C-C	F[C](F)F + Brc1cc[c]o1	483
C-F	fluorine atom ([F]) + F[C](F)c1ccc(Br)o1	494
C-H	FC(F)(F)c1[c]cc(Br)o1 + hydrogen atom ([H])	507
C-H	FC(F)(F)c1c[c]c(Br)o1 + hydrogen atom ([H])	509